## Geometry, computed (isolated molecules, Å, at the energy minimum)

26
C7H17NS
H 0.4709 -1.3849 3.2222
C -1.0359 1.1167 -1.1424
C -0.4348 -1.3382 -0.8213
H 1.8190 -2.5188 1.4246
H -0.9374 1.3461 -0.0795
H -1.5365 3.8903 -0.3091
C -0.7355 2.3701 -1.9454
H 0.2930 2.6929 -1.7908
H 1.5411 0.0220 3.0605
H -1.2647 -0.6349 1.0316
C -0.0931 -0.0218 -1.5111
H -0.2040 0.2154 2.8527
H -0.8595 2.1795 -3.0121
C -0.4302 -1.2552 0.7003
N 0.7867 -0.6685 1.2419
H -0.5990 -2.2628 1.1187
H 0.9278 0.2670 -1.2542
S -1.8545 3.7551 -1.6013
H -1.4298 -1.6672 -1.1311
H -2.0740 0.8215 -1.3126
H -0.1203 -0.1750 -2.5934
C 1.9395 -1.5130 0.9902
H 2.8255 -1.0555 1.4278
C 0.6402 -0.4476 2.6683
H 2.1083 -1.6198 -0.0794
H 0.2571 -2.1133 -1.1552

Structure: CN(C)CCCCCS

34
C12H19NSSi
H 0.4480 4.2084 -1.0668
H -0.0719 -2.8924 -2.8002
H 1.3752 -3.7197 1.1263
C 1.1247 1.7014 0.0605
H 0.6070 2.9333 2.5334
C 0.2852 -3.7503 1.0874
H -0.0157 -4.7953 0.9953
S -0.4172 3.7951 2.5352
H -0.0907 -3.3715 2.0386
H 1.3807 -3.4340 -1.9642
C 0.6714 4.0953 0.0026
C -0.6647 0.0996 -0.0399
C 0.2212 -0.9705 -0.1798
C -0.6390 3.8236 0.7315
H -2.6351 -2.1925 -1.1830
C -2.2308 -2.7736 -0.3529
H -2.0911 2.2305 0.8085
H 2.3262 -1.4454 -0.3028
H -1.6648 2.7571 -0.8135
H 2.5316 3.1553 -0.0589
H -2.5884 -3.7989 -0.4613
C -0.2479 1.4256 0.0719
H -0.0230 -4.4959 -2.0601
H -1.3165 4.6606 0.5640
H -2.6466 -2.3741 0.5732
C -1.2577 2.5419 0.1797
C 1.5900 -0.6570 -0.1946
H -1.7328 -0.0898 -0.0178
H 3.0977 0.8634 -0.0714
N 1.5872 3.0008 0.2501
C 2.0361 0.6465 -0.0717
H 1.1247 5.0159 0.3638
C 0.2899 -3.4572 -1.9401
Si -0.3628 -2.7361 -0.3430

Structure: C[Si](C)(C)c1ccc2c(c1)C[C@@H](S)CN2

30
C11H18O
H -0.9820 -1.3376 3.6560
O 0.8118 -0.6667 -1.4765
H 2.3244 2.3131 -0.9033
H -2.3576 1.8068 1.4197
H 0.3801 -2.0684 0.9665
C -0.9829 -1.3790 2.5778
H 2.7721 -1.0604 -2.0539
C 0.3415 -1.4801 1.8718
H -4.5319 1.0079 0.6964
H -0.7885 1.3695 -1.2496
C -0.2557 1.1101 -0.3327
H 1.6458 0.7025 -3.4177
C -2.4312 0.8947 0.8333
H -1.3540 -0.7065 -0.0396
H -3.7394 -0.4362 -0.1426
C -0.4495 -0.2028 1.8159
C -3.6309 0.4679 0.4427
H -0.0749 0.6224 2.4114
H -1.8249 -1.8973 2.1421
C 1.0837 0.5030 -0.7287
H 2.6400 2.2629 -3.3140
C -1.1366 0.2010 0.5297
H -0.0659 2.0460 0.2017
H 1.6087 -2.4009 -2.1327
H 1.2365 -1.5061 2.4755
C 1.9231 -1.5342 -1.5576
H 2.2364 -1.8587 -0.5604
H 1.6342 0.2233 0.1788
C 1.8962 1.5114 -1.4955
C 2.0716 1.4924 -2.8145

Structure: C=C[C@@H](C[C@H](C=C)C1CC1)OC

29
C16H11FO
H 0.6105 -1.3965 3.7766
F -1.0324 0.6310 -6.1587
H 0.3004 -2.7472 1.8353
H 0.8838 2.5380 5.4376
H -0.8779 -1.8367 -5.4259
C -0.1409 -1.0308 -0.9227
C 0.3930 0.2167 2.3691
C 0.5935 -0.3235 3.6436
H 0.5318 3.5073 3.1867
C -0.5286 -1.5317 -3.3176
H 0.9215 0.0774 5.7189
C 0.5489 2.4348 3.3186
H -0.4776 -2.5883 -3.0952
C -0.4354 0.7660 -2.6035
C -0.6584 1.1865 -3.9082
C 0.1784 -2.0110 1.0610
H -0.3134 1.4974 -1.8187
C -0.7524 -1.1245 -4.6242
C -0.8138 0.2317 -4.8951
C 0.2072 -0.6568 1.2209
H -0.1290 -3.2096 -0.8103
O 0.0132 -0.0530 0.0135
C 0.7687 0.5083 4.7396
H -0.7144 2.2344 -4.1615
C -0.0466 -2.2531 -0.3250
H 0.2188 2.0304 1.2366
C -0.3688 -0.5947 -2.2916
C 0.7472 1.8917 4.5826
C 0.3727 1.6059 2.2178

Structure: Fc1ccc(-c2ccc(-c3ccccc3)o2)cc1

26
C11H11FO3
H -0.9662 3.7259 -3.7428
C 0.3120 1.4291 -0.2561
C -0.4510 2.6332 -0.7964
H 1.8066 1.6655 -1.4440
H -1.5275 -4.2398 1.7421
F 0.0796 -5.0486 -0.1047
H 1.6193 -0.8373 0.0059
O 0.5578 2.2492 -2.9530
O 1.7081 1.5645 -0.4893
H 0.0451 2.2383 1.7725
H -0.0611 0.5300 -0.7560
C 0.0885 1.3067 1.2196
C -0.8600 -3.4795 1.3656
C 0.0510 -3.7937 0.3733
O -1.1679 3.6599 -2.8004
H -1.5810 -1.9173 2.6347
H 1.6535 -3.1616 -0.8881
H -0.2995 0.2330 2.9536
C 0.9083 -1.5682 0.3656
H -0.0907 3.5467 -0.3176
C -0.0798 0.1625 1.8940
C -0.2794 2.8000 -2.2782
H -1.5155 2.5509 -0.5762
C -0.0147 -1.2032 1.3516
C 0.9429 -2.8657 -0.1310
C -0.8784 -2.1806 1.8553

Structure: O=C(O)C[C@@H](O)/C=C\c1ccc(F)cc1